Reaction thermochemistry (calculated, isolated molecules, 298.15 K, ±0.4 to 1.2 kcal/mol)

{"reaction": "Cc1ccc(CCCCO)cc1 ⇌ Cc1ccc(C=CCCO)cc1 + hydrogen ([H][H])", "reaction_enthalpy_kcal_per_mol": 24.7, "gibbs_energy_of_reaction_kcal_per_mol": 15.2, "log10_k": -11.2}
{"reaction": "Cc1ccc(C=CCCO)c(Cl)c1 + hydrogen chloride (Cl) ⇌ Cc1ccc(C=CCCO)cc1 + chlorine (ClCl)", "reaction_enthalpy_kcal_per_mol": 29.2, "gibbs_energy_of_reaction_kcal_per_mol": 28.3, "log10_k": -20.8}
{"reaction": "OCCC=Cc1ccc(CCl)cc1 + hydrogen chloride (Cl) ⇌ Cc1ccc(C=CCCO)cc1 + chlorine (ClCl)", "reaction_enthalpy_kcal_per_mol": 27.2, "gibbs_energy_of_reaction_kcal_per_mol": 26.1, "log10_k": -19.1}
{"reaction": "Cc1ccc(C(Br)C(Br)CCO)cc1 ⇌ Cc1ccc(C=CCCO)cc1 + bromine (BrBr)", "reaction_enthalpy_kcal_per_mol": 25.6, "gibbs_energy_of_reaction_kcal_per_mol": 13.3, "log10_k": -9.8}
{"reaction": "C=CCCO + Cc1ccc(C)cc1 ⇌ Cc1ccc(C=CCCO)cc1 + methane (C)", "reaction_enthalpy_kcal_per_mol": -7.3, "gibbs_energy_of_reaction_kcal_per_mol": -4.9, "log10_k": 3.6}
{"reaction": "C=CC=Cc1ccc(C)cc1 + water (O) ⇌ Cc1ccc(C=CCCO)cc1", "reaction_enthalpy_kcal_per_mol": -4.9, "gibbs_energy_of_reaction_kcal_per_mol": 6.2, "log10_k": -4.6}
{"reaction": "Cc1ccc(C=CC(Cl)CO)cc1 + hydrogen chloride (Cl) ⇌ Cc1ccc(C=CCCO)cc1 + chlorine (ClCl)", "reaction_enthalpy_kcal_per_mol": 31.0, "gibbs_energy_of_reaction_kcal_per_mol": 30.3, "log10_k": -22.2}
{"reaction": "Cc1ccc(C=CCCO)cc1[N+](=O)[O-] + water (O) ⇌ Cc1ccc(C=CCCO)cc1 + nitric acid (O[N+](=O)[O-])", "reaction_enthalpy_kcal_per_mol": 28.5, "gibbs_energy_of_reaction_kcal_per_mol": 26.2, "log10_k": -19.2}
{"reaction": "CC(N)CO + ethylamine (CCN) ⇌ NCCC(N)CO + methane (C)", "reaction_enthalpy_kcal_per_mol": -3.2, "gibbs_energy_of_reaction_kcal_per_mol": -0.1, "log10_k": 0.1}
{"reaction": "NCC(Cl)C(N)CO + hydrogen chloride (Cl) ⇌ NCCC(N)CO + chlorine (ClCl)", "reaction_enthalpy_kcal_per_mol": 31.2, "gibbs_energy_of_reaction_kcal_per_mol": 31.3, "log10_k": -22.9}
{"reaction": "C=C(N)CCN + water (O) ⇌ NCCC(N)CO", "reaction_enthalpy_kcal_per_mol": -3.3, "gibbs_energy_of_reaction_kcal_per_mol": 8.6, "log10_k": -6.3}
{"reaction": "NCCC(N)C=O + hydrogen ([H][H]) ⇌ NCCC(N)CO", "reaction_enthalpy_kcal_per_mol": -19.6, "gibbs_energy_of_reaction_kcal_per_mol": -9.6, "log10_k": 7.0}
{"reaction": "NCCC(N)C(O)Cl + hydrogen chloride (Cl) ⇌ NCCC(N)CO + chlorine (ClCl)", "reaction_enthalpy_kcal_per_mol": 37.4, "gibbs_energy_of_reaction_kcal_per_mol": 36.7, "log10_k": -26.9}
{"reaction": "CCCN + ethanolamine (NCCO) ⇌ NCCC(N)CO + methane (C)", "reaction_enthalpy_kcal_per_mol": -6.5, "gibbs_energy_of_reaction_kcal_per_mol": -3.1, "log10_k": 2.3}
{"reaction": "CC(Cl)CC[N+](=O)[O-] + hydrogen chloride (Cl) ⇌ CCCC[N+](=O)[O-] + chlorine (ClCl)", "reaction_enthalpy_kcal_per_mol": 31.5, "gibbs_energy_of_reaction_kcal_per_mol": 30.5, "log10_k": -22.3}
{"reaction": "butane (CCCC) + nitromethane (C[N+](=O)[O-]) ⇌ CCCC[N+](=O)[O-] + methane (C)", "reaction_enthalpy_kcal_per_mol": -5.3, "gibbs_energy_of_reaction_kcal_per_mol": -3.2, "log10_k": 2.3}
{"reaction": "O=[N+]([O-])CCCCCl + hydrogen chloride (Cl) ⇌ CCCC[N+](=O)[O-] + chlorine (ClCl)", "reaction_enthalpy_kcal_per_mol": 28.9, "gibbs_energy_of_reaction_kcal_per_mol": 27.9, "log10_k": -20.4}
{"reaction": "CCCCN + 2 water (O) ⇌ CCCC[N+](=O)[O-] + 3 hydrogen ([H][H])", "reaction_enthalpy_kcal_per_mol": 101.6, "gibbs_energy_of_reaction_kcal_per_mol": 98.3, "log10_k": -72.1}
{"reaction": "propane (CCC) + CC[N+](=O)[O-] ⇌ CCCC[N+](=O)[O-] + methane (C)", "reaction_enthalpy_kcal_per_mol": -3.3, "gibbs_energy_of_reaction_kcal_per_mol": -1.6, "log10_k": 1.2}
{"reaction": "CC1CS1 + chloromethane (CCl) ⇌ ClCC1CS1 + methane (C)", "reaction_enthalpy_kcal_per_mol": -4.1, "gibbs_energy_of_reaction_kcal_per_mol": -3.0, "log10_k": 2.2}
{"reaction": "O=S1CC1CCl + water (O) ⇌ ClCC1CS1 + hydrogen peroxide (OO)", "reaction_enthalpy_kcal_per_mol": 48.2, "gibbs_energy_of_reaction_kcal_per_mol": 47.0, "log10_k": -34.5}
{"reaction": "ClCC1(Cl)CS1 + hydrogen chloride (Cl) ⇌ ClCC1CS1 + chlorine (ClCl)", "reaction_enthalpy_kcal_per_mol": 26.4, "gibbs_energy_of_reaction_kcal_per_mol": 25.7, "log10_k": -18.8}
{"reaction": "OCC1CS1 + hydrogen chloride (Cl) ⇌ ClCC1CS1 + water (O)", "reaction_enthalpy_kcal_per_mol": -4.5, "gibbs_energy_of_reaction_kcal_per_mol": -5.5, "log10_k": 4.0}
{"reaction": "C=C1CS1 + hydrogen chloride (Cl) ⇌ ClCC1CS1", "reaction_enthalpy_kcal_per_mol": -21.9, "gibbs_energy_of_reaction_kcal_per_mol": -11.4, "log10_k": 8.3}
{"reaction": "ClCC1SC1Cl + hydrogen chloride (Cl) ⇌ ClCC1CS1 + chlorine (ClCl)", "reaction_enthalpy_kcal_per_mol": 26.3, "gibbs_energy_of_reaction_kcal_per_mol": 26.0, "log10_k": -19.0}
{"reaction": "NCc1cc(NC(=O)CO)ccc1Cl + hydrogen chloride (Cl) ⇌ NCc1cccc(NC(=O)CO)c1 + chlorine (ClCl)", "reaction_enthalpy_kcal_per_mol": 29.5, "gibbs_energy_of_reaction_kcal_per_mol": 29.1, "log10_k": -21.3}
{"reaction": "CC(=O)Nc1cccc(CN)c1 + methanol (CO) ⇌ NCc1cccc(NC(=O)CO)c1 + methane (C)", "reaction_enthalpy_kcal_per_mol": -6.5, "gibbs_energy_of_reaction_kcal_per_mol": -3.8, "log10_k": 2.8}
{"reaction": "NCc1cccc(N)c1 + O=C(O)CO ⇌ NCc1cccc(NC(=O)CO)c1 + water (O)", "reaction_enthalpy_kcal_per_mol": -3.3, "gibbs_energy_of_reaction_kcal_per_mol": -1.7, "log10_k": 1.3}
{"reaction": "NC(Cl)c1cccc(NC(=O)CO)c1 + hydrogen chloride (Cl) ⇌ NCc1cccc(NC(=O)CO)c1 + chlorine (ClCl)", "reaction_enthalpy_kcal_per_mol": 33.7, "gibbs_energy_of_reaction_kcal_per_mol": 32.6, "log10_k": -23.9}
{"reaction": "NCc1cccc(NC(=O)CO)c1Cl + hydrogen chloride (Cl) ⇌ NCc1cccc(NC(=O)CO)c1 + chlorine (ClCl)", "reaction_enthalpy_kcal_per_mol": 29.7, "gibbs_energy_of_reaction_kcal_per_mol": 28.5, "log10_k": -20.9}
{"reaction": "NCc1cccc(NC(=O)C=O)c1 + hydrogen ([H][H]) ⇌ NCc1cccc(NC(=O)CO)c1", "reaction_enthalpy_kcal_per_mol": -20.2, "gibbs_energy_of_reaction_kcal_per_mol": -11.8, "log10_k": 8.6}
{"reaction": "NCc1cccc(NC(=O)C(O)Cl)c1 + hydrogen chloride (Cl) ⇌ NCc1cccc(NC(=O)CO)c1 + chlorine (ClCl)", "reaction_enthalpy_kcal_per_mol": 31.7, "gibbs_energy_of_reaction_kcal_per_mol": 30.5, "log10_k": -22.4}
{"reaction": "CC(=O)N=Cc1ccc(C#N)c([N+](=O)[O-])c1 + water (O) ⇌ CC(=O)N=Cc1ccc(C#N)cc1 + nitric acid (O[N+](=O)[O-])", "reaction_enthalpy_kcal_per_mol": 22.5, "gibbs_energy_of_reaction_kcal_per_mol": 20.9, "log10_k": -15.3}
{"reaction": "CC(=O)NCc1ccc(C#N)cc1 ⇌ CC(=O)N=Cc1ccc(C#N)cc1 + hydrogen ([H][H])", "reaction_enthalpy_kcal_per_mol": 30.5, "gibbs_energy_of_reaction_kcal_per_mol": 22.0, "log10_k": -16.1}
{"reaction": "CC(=O)N=Cc1ccc(C#N)cc1Cl + hydrogen chloride (Cl) ⇌ CC(=O)N=Cc1ccc(C#N)cc1 + chlorine (ClCl)", "reaction_enthalpy_kcal_per_mol": 26.6, "gibbs_energy_of_reaction_kcal_per_mol": 26.1, "log10_k": -19.1}
{"reaction": "CC(=O)N=Cc1ccc(C#N)c(Cl)c1 + hydrogen chloride (Cl) ⇌ CC(=O)N=Cc1ccc(C#N)cc1 + chlorine (ClCl)", "reaction_enthalpy_kcal_per_mol": 26.8, "gibbs_energy_of_reaction_kcal_per_mol": 26.2, "log10_k": -19.2}
{"reaction": "CC(=O)N=Cc1ccc(C#N)cc1[N+](=O)[O-] + water (O) ⇌ CC(=O)N=Cc1ccc(C#N)cc1 + nitric acid (O[N+](=O)[O-])", "reaction_enthalpy_kcal_per_mol": 22.7, "gibbs_energy_of_reaction_kcal_per_mol": 21.3, "log10_k": -15.6}
{"reaction": "N#Cc1ccc(C=NC(=O)CCl)cc1 + hydrogen chloride (Cl) ⇌ CC(=O)N=Cc1ccc(C#N)cc1 + chlorine (ClCl)", "reaction_enthalpy_kcal_per_mol": 23.9, "gibbs_energy_of_reaction_kcal_per_mol": 23.2, "log10_k": -17.0}
{"reaction": "ethane (CC) + N#Cc1ccc(C=NC=O)cc1 ⇌ CC(=O)N=Cc1ccc(C#N)cc1 + methane (C)", "reaction_enthalpy_kcal_per_mol": -10.7, "gibbs_energy_of_reaction_kcal_per_mol": -10.0, "log10_k": 7.3}
{"reaction": "CC(=O)N=Cc1ccc(C(N)=O)cc1 ⇌ CC(=O)N=Cc1ccc(C#N)cc1 + water (O)", "reaction_enthalpy_kcal_per_mol": 18.0, "gibbs_energy_of_reaction_kcal_per_mol": 6.6, "log10_k": -4.9}
{"reaction": "COc1ccc(CNOC(=O)CCl)cc1 + hydrogen chloride (Cl) ⇌ COc1ccc(CNOC(C)=O)cc1 + chlorine (ClCl)", "reaction_enthalpy_kcal_per_mol": 22.7, "gibbs_energy_of_reaction_kcal_per_mol": 21.5, "log10_k": -15.8}
{"reaction": "COc1ccc(CNOC(C)=O)cc1[N+](=O)[O-] + water (O) ⇌ COc1ccc(CNOC(C)=O)cc1 + nitric acid (O[N+](=O)[O-])", "reaction_enthalpy_kcal_per_mol": 26.1, "gibbs_energy_of_reaction_kcal_per_mol": 24.0, "log10_k": -17.6}
{"reaction": "CNOC(C)=O + COc1ccc(C)cc1 ⇌ COc1ccc(CNOC(C)=O)cc1 + methane (C)", "reaction_enthalpy_kcal_per_mol": -5.1, "gibbs_energy_of_reaction_kcal_per_mol": -1.3, "log10_k": 1.0}
{"reaction": "COc1ccc(CNOC(C)=O)c(Cl)c1 + hydrogen chloride (Cl) ⇌ COc1ccc(CNOC(C)=O)cc1 + chlorine (ClCl)", "reaction_enthalpy_kcal_per_mol": 30.4, "gibbs_energy_of_reaction_kcal_per_mol": 29.5, "log10_k": -21.6}
{"reaction": "COc1ccc(CNOC(C)=O)c([N+](=O)[O-])c1 + water (O) ⇌ COc1ccc(CNOC(C)=O)cc1 + nitric acid (O[N+](=O)[O-])", "reaction_enthalpy_kcal_per_mol": 29.6, "gibbs_energy_of_reaction_kcal_per_mol": 27.4, "log10_k": -20.1}
{"reaction": "COc1ccc(C(Cl)NOC(C)=O)cc1 + hydrogen chloride (Cl) ⇌ COc1ccc(CNOC(C)=O)cc1 + chlorine (ClCl)", "reaction_enthalpy_kcal_per_mol": 31.3, "gibbs_energy_of_reaction_kcal_per_mol": 30.8, "log10_k": -22.6}
{"reaction": "COc1ccc(CNOC(C)=O)cc1Cl + hydrogen chloride (Cl) ⇌ COc1ccc(CNOC(C)=O)cc1 + chlorine (ClCl)", "reaction_enthalpy_kcal_per_mol": 28.1, "gibbs_energy_of_reaction_kcal_per_mol": 27.0, "log10_k": -19.8}
{"reaction": "O=C(Oc1ncsn1)C1CCC(S(=O)(=O)NC2CCCS2=O)CC1 + water (O) ⇌ O=C(Oc1ncsn1)C1CCC(S(=O)(=O)NC2CCCS2)CC1 + hydrogen peroxide (OO)", "reaction_enthalpy_kcal_per_mol": 51.2, "gibbs_energy_of_reaction_kcal_per_mol": 49.3, "log10_k": -36.1}
{"reaction": "CC1CCC(S(=O)(=O)NC2CCCS2)CC1 + O=COc1ncsn1 ⇌ O=C(Oc1ncsn1)C1CCC(S(=O)(=O)NC2CCCS2)CC1 + methane (C)", "reaction_enthalpy_kcal_per_mol": -10.4, "gibbs_energy_of_reaction_kcal_per_mol": -6.9, "log10_k": 5.1}
{"reaction": "O=C(Oc1ncsn1)C1CCC(S(=O)(=O)NC2SCCC2Cl)CC1 + hydrogen chloride (Cl) ⇌ O=C(Oc1ncsn1)C1CCC(S(=O)(=O)NC2CCCS2)CC1 + chlorine (ClCl)", "reaction_enthalpy_kcal_per_mol": 28.2, "gibbs_energy_of_reaction_kcal_per_mol": 27.4, "log10_k": -20.1}
{"reaction": "O=C(O)C1CCC(S(=O)(=O)NC2CCCS2)CC1 + Oc1ncsn1 ⇌ O=C(Oc1ncsn1)C1CCC(S(=O)(=O)NC2CCCS2)CC1 + water (O)", "reaction_enthalpy_kcal_per_mol": 4.9, "gibbs_energy_of_reaction_kcal_per_mol": 6.9, "log10_k": -5.0}
{"reaction": "O=C(Oc1nsc(Cl)n1)C1CCC(S(=O)(=O)NC2CCCS2)CC1 + hydrogen chloride (Cl) ⇌ O=C(Oc1ncsn1)C1CCC(S(=O)(=O)NC2CCCS2)CC1 + chlorine (ClCl)", "reaction_enthalpy_kcal_per_mol": 24.6, "gibbs_energy_of_reaction_kcal_per_mol": 23.7, "log10_k": -17.4}
{"reaction": "O=C(Oc1ncsn1)C1CCC(Cl)(S(=O)(=O)NC2CCCS2)CC1 + hydrogen chloride (Cl) ⇌ O=C(Oc1ncsn1)C1CCC(S(=O)(=O)NC2CCCS2)CC1 + chlorine (ClCl)", "reaction_enthalpy_kcal_per_mol": 26.9, "gibbs_energy_of_reaction_kcal_per_mol": 25.7, "log10_k": -18.9}